# Calculated enthalpies of isomers (isolated molecules, 298.15 K, ±1.4 kJ/mol)

## C18H28N2O3S

isomer: relative enthalpy (kJ/mol)
- CSc1c([C@H](N)C[C@H]2CC[C@@H]3CCCC[C@@H]3CC2)noc1C(=O)O: 16.3
- CSc1c([C@H](N)C[C@@H]2CC[C@@H]3CCCC[C@@H]3CC2)noc1C(=O)O: 19.3
- CSc1c([C@H](N)CC2CC[C@H]3CCCC[C@@H]3CC2)noc1C(=O)O: 0.0
- CSc1c([C@H](N)CC2CC[C@@H]3CCCC[C@H]3CC2)noc1C(=O)O: 20.2

## C18H21N3O

- C#C[C@H]1CC[C@H]2CCC[C@@]2(Oc2cccc3n[nH]nc23)CC1: 5.1
- C#C[C@H]1CC[C@@H]2CCC[C@@]2(Oc2cccc3n[nH]nc23)CC1: 0.3
- C#C[C@H]1CC[C@H]2CCC[C@]2(Oc2cccc3n[nH]nc23)CC1: 4.9
- C#C[C@H]1CC[C@@H]2CCC[C@]2(Oc2cccc3n[nH]nc23)CC1: 0.0